# Calculated electron affinities of radicals (gas phase, 298.15 K, ±0.02 eV)

radical	anion	electron affinity (eV)
[CH2]S(=O)(=O)OCCCl	[CH2-]S(=O)(=O)OCCCl	2.656
CC(C)(C)C1CN=N[N]1	CC(C)(C)C1CN=N[N-]1	2.133
CS[CH]C(=O)NCN	CS[CH-]C(=O)NCN	1.989
CSCC(=O)[N]CN	CSCC(=O)[N-]CN	2.987
CSCC(=O)NC[NH]	CSCC(=O)NC[NH-]	1.501